**Electron affinities of radicals (calculated, gas phase, 298.15 K, from a machine-learned potential, ±2 kJ/mol)**

radical                     anion                        electron affinity (kJ/mol)
[O]C(=O)c1ccc(C(=O)O)cn1    O=C(O)c1ccc(C(=O)[O-])nc1    368.5
[O]C(=O)c1ccc(C(F)(F)F)cn1  O=C([O-])c1ccc(C(F)(F)F)cn1  376.8
[O]C(=O)c1ccc(C(F)(F)F)nc1  O=C([O-])c1ccc(C(F)(F)F)nc1  405.3
[O]C(=O)c1ccc(C(=O)O)nc1    O=C([O-])c1ccc(C(=O)O)nc1    417.6